**Calculated acidities of CN(CC#N)C(=O)CC(F)(F)F (isolated molecules, 298.15 K, machine-learned potential, ±2 kJ/mol)**

ion formed	atom	deprotonation enthalpy (kJ/mol)
CN(CC#N)C(=O)[CH-]C(F)(F)F	C	1453.9
CN([CH-]C#N)C(=O)CC(F)(F)F	C	1460.4